Calculated positions (pm) and forces (nN, ±0.014), a distorted molecule. Atoms in the order of the SMILES, hydrogens last

C#CCN(C(=O)O)C(=O)O

Energy above the relaxed shape: 944 zJ

atom	x (pm)	y (pm)	z (pm)	Fx (nN)	Fy (nN)	Fz (nN)
C1	261.3	-50.4	120.1	14.205	-11.023	3.994
C2	163.7	7.8	115.1	-14.800	9.989	-3.772
C3	47.3	99.0	70.6	-1.175	-5.148	3.786
N4	-54.0	29.1	-16.3	20.146	20.827	-14.096
C5	-127.0	-57.7	1.6	-16.475	-18.497	2.144
O6	-208.4	-133.4	-75.1	4.821	4.886	2.151
O7	-127.6	-77.8	130.5	-6.881	-7.492	4.758
C8	-13.1	67.1	-179.1	15.386	16.142	17.547
O9	79.2	165.6	-178.0	-8.580	-9.736	-2.699
O10	-84.5	9.8	-246.5	-4.264	-2.522	-16.318
H11	334.7	-126.7	163.5	-2.015	2.937	-2.141
H12	-16.1	116.7	156.0	0.618	0.961	1.035
H13	85.8	188.3	28.7	-0.120	0.686	-1.165
H14	-205.3	-148.7	134.6	3.650	2.941	0.857
H15	-146.8	-53.2	-223.2	-4.514	-4.947	3.921